# Bond strengths, computed (isolated molecules, 298.15 K, ±1.9 kJ/mol)

## CC(C#N)CCC(N)=O

bond: radicals formed | bond dissociation enthalpy (kJ/mol)
C-C: C[CH]CCC(N)=O + [C]#N | 509
N-H: CC(C#N)CCC([NH])=O + hydrogen atom ([H]) | 473
C-H: [CH2]C(C#N)CCC(N)=O + hydrogen atom ([H]) | 431
C-H: CC(C#N)[CH]CC(N)=O + hydrogen atom ([H]) | 423
C-N: CC(C#N)CC[C]=O + amino radical ([NH2]) | 419
C-H: CC(C#N)C[CH]C(N)=O + hydrogen atom ([H]) | 399
C-H: C[C](C#N)CCC(N)=O + hydrogen atom ([H]) | 377
C-C: [CH2]C(C)C#N + [CH2]C(N)=O | 376
C-C: [CH2]CC(C)C#N + N[C]=O | 373
C-C: C[CH]C#N + [CH2]CC(N)=O | 349
C-C: methyl radical ([CH3]) + N#C[CH]CCC(N)=O | 349

## CC(C#N)CCC1CC1

C-C: C[CH]CCC1CC1 + [C]#N | 502
C-H: CC(C#N)CCC1[CH]C1 + hydrogen atom ([H]) | 453
C-H: CC(C#N)CC[C]1CC1 + hydrogen atom ([H]) | 442
C-H: [CH2]C(C#N)CCC1CC1 + hydrogen atom ([H]) | 431
C-H: CC(C#N)[CH]CC1CC1 + hydrogen atom ([H]) | 418
C-C: [CH2]CC(C)C#N + [CH]1CC1 | 413
C-H: CC(C#N)C[CH]C1CC1 + hydrogen atom ([H]) | 406
C-H: C[C](C#N)CCC1CC1 + hydrogen atom ([H]) | 377
C-C: [CH2]C(C)C#N + [CH2]C1CC1 | 370
C-C: methyl radical ([CH3]) + N#C[CH]CCC1CC1 | 344
C-C: C[CH]C#N + [CH2]CC1CC1 | 342

## CC(C#N)CCC=O

C-C: C[CH]CCC=O + [C]#N | 504
C-H: [CH2]C(C#N)CCC=O + hydrogen atom ([H]) | 432
C-H: CC(C#N)[CH]CC=O + hydrogen atom ([H]) | 423
C-H: CC(C#N)C[CH]C=O + hydrogen atom ([H]) | 385
C-H: C[C](C#N)CCC=O + hydrogen atom ([H]) | 378
C-H: CC(C#N)CC[C]=O + hydrogen atom ([H]) | 377
C-C: [CH2]C(C)C#N + [CH2]C=O | 357
C-C: [CH2]CC(C)C#N + formyl radical ([CH]=O) | 355
C-C: methyl radical ([CH3]) + N#C[CH]CCC=O | 348
C-C: C[CH]C#N + [CH2]CC=O | 344

## CC(C#N)CCCN

C-C: C[CH]CCCN + [C]#N | 505
C-H: [CH2]C(C#N)CCCN + hydrogen atom ([H]) | 431
N-H: CC(C#N)CCC[NH] + hydrogen atom ([H]) | 418
C-H: CC(C#N)[CH]CCN + hydrogen atom ([H]) | 416
C-H: CC(C#N)C[CH]CN + hydrogen atom ([H]) | 415
C-H: CC(C#N)CC[CH]N + hydrogen atom ([H]) | 385
C-C: [CH2]C(C)C#N + [CH2]CN | 385
C-H: C[C](C#N)CCCN + hydrogen atom ([H]) | 376
C-N: [CH2]CCC(C)C#N + amino radical ([NH2]) | 361
C-C: [CH2]CC(C)C#N + [CH2]N | 347
C-C: C[CH]C#N + [CH2]CCN | 344
C-C: methyl radical ([CH3]) + N#C[CH]CCCN | 343

## CC(C#N)CCCO

C-C: C[CH]CCCO + [C]#N | 504
O-H: CC(C#N)CCC[O] + hydrogen atom ([H]) | 441
C-H: [CH2]C(C#N)CCCO + hydrogen atom ([H]) | 432
C-H: CC(C#N)C[CH]CO + hydrogen atom ([H]) | 417
C-H: CC(C#N)[CH]CCO + hydrogen atom ([H]) | 416
C-O: [CH2]CCC(C)C#N + hydroxyl radical ([OH]) | 396
C-H: CC(C#N)CC[CH]O + hydrogen atom ([H]) | 396
C-C: [CH2]C(C)C#N + [CH2]CO | 384
C-H: C[C](C#N)CCCO + hydrogen atom ([H]) | 377
C-C: [CH2]CC(C)C#N + [CH2]O | 365
C-C: C[CH]C#N + [CH2]CCO | 344
C-C: methyl radical ([CH3]) + N#C[CH]CCCO | 343

## CC(C#N)CCCc1ccccc1

C-C: C[CH]CCCc1ccccc1 + [C]#N | 501
C-H: CC(C#N)CCCc1cc[c]cc1 + hydrogen atom ([H]) | 473
C-H: CC(C#N)CCCc1c[c]ccc1 + hydrogen atom ([H]) | 471
C-H: CC(C#N)CCCc1[c]cccc1 + hydrogen atom ([H]) | 470
C-C: [CH2]CCC(C)C#N + phenyl radical ([c]1ccccc1) | 432
C-H: [CH2]C(C#N)CCCc1ccccc1 + hydrogen atom ([H]) | 431
C-H: CC(C#N)[CH]CCc1ccccc1 + hydrogen atom ([H]) | 416
C-H: CC(C#N)C[CH]Cc1ccccc1 + hydrogen atom ([H]) | 413
C-C: [CH2]C(C)C#N + [CH2]Cc1ccccc1 | 385
C-H: C[C](C#N)CCCc1ccccc1 + hydrogen atom ([H]) | 375
C-H: CC(C#N)CC[CH]c1ccccc1 + hydrogen atom ([H]) | 365
C-C: C[CH]C#N + [CH2]CCc1ccccc1 | 343
C-C: methyl radical ([CH3]) + N#C[CH]CCCc1ccccc1 | 342
C-C: [CH2]CC(C)C#N + benzyl radical ([CH2]c1ccccc1) | 326

## CC(C#N)CCF

C-C: C[CH]CCF + [C]#N | 501
C-F: [CH2]CC(C)C#N + fluorine atom ([F]) | 473
C-H: [CH2]C(C#N)CCF + hydrogen atom ([H]) | 432
C-H: CC(C#N)[CH]CF + hydrogen atom ([H]) | 427
C-H: CC(C#N)C[CH]F + hydrogen atom ([H]) | 419
C-C: [CH2]C(C)C#N + [CH2]F | 392
C-H: C[C](C#N)CCF + hydrogen atom ([H]) | 380
C-C: methyl radical ([CH3]) + N#C[CH]CCF | 347
C-C: C[CH]C#N + [CH2]CF | 345

## CC(C#N)CCS

C-C: C[CH]CCS + [C]#N | 502
C-H: [CH2]C(C#N)CCS + hydrogen atom ([H]) | 431
C-H: CC(C#N)[CH]CS + hydrogen atom ([H]) | 416
C-H: CC(C#N)C[CH]S + hydrogen atom ([H]) | 395
C-H: C[C](C#N)CCS + hydrogen atom ([H]) | 381
S-H: CC(C#N)CC[S] + hydrogen atom ([H]) | 364
C-C: [CH2]C(C)C#N + [CH2]S | 357
C-C: methyl radical ([CH3]) + N#C[CH]CCS | 347
C-C: C[CH]C#N + [CH2]CS | 339
C-S: [CH2]CC(C)C#N + sulfanyl radical ([SH]) | 314